Calculated enthalpies of homolysis (isolated molecules, 298.15 K, some bonds left out, ±0.5 kcal/mol)

C=CCNC:

bond	radicals formed	enthalpy of homolysis (kcal/mol)
C-H	[CH]=CCNC + [H] (hydrogen atom)	111.2
C-H	C=[C]CNC + [H] (hydrogen atom)	108.3
N-H	C=CC[N]C + [H] (hydrogen atom)	94.6
C-H	[CH2]NCC=C + [H] (hydrogen atom)	92.7
C-C	[CH]=C (vinyl radical) + [CH2]NC	92.6
C-N	C=CC[NH] + [CH3] (methyl radical)	81.9
C-H	C=C[CH]NC + [H] (hydrogen atom)	77.4
C-N	[CH2]C=C (allyl radical) + C[NH]	67.8

NS(=O)(=O)C(O)(c1ccccc1)c1cncc(OC(F)(F)F)n1:

bond	radicals formed	enthalpy of homolysis (kcal/mol)
C-F	NS(=O)(=O)C(O)(c1ccccc1)c1cncc(O[C](F)F)n1 + [F] (fluorine atom)	127.2
C-H	NS(=O)(=O)C(O)(c1c[c]ccc1)c1cncc(OC(F)(F)F)n1 + [H] (hydrogen atom)	113.0
C-H	NS(=O)(=O)C(O)(c1cc[c]cc1)c1cncc(OC(F)(F)F)n1 + [H] (hydrogen atom)	112.1
C-H	NS(=O)(=O)C(O)(c1[c]cccc1)c1cncc(OC(F)(F)F)n1 + [H] (hydrogen atom)	111.7
N-H	[NH]S(=O)(=O)C(O)(c1ccccc1)c1cncc(OC(F)(F)F)n1 + [H] (hydrogen atom)	110.2
C-H	NS(=O)(=O)C(O)(c1ccccc1)c1[c]ncc(OC(F)(F)F)n1 + [H] (hydrogen atom)	108.2
C-H	NS(=O)(=O)C(O)(c1ccccc1)c1cn[c]c(OC(F)(F)F)n1 + [H] (hydrogen atom)	108.2
C-O	NS(=O)(=O)C(O)(c1ccccc1)c1cnc[c]n1 + [O]C(F)(F)F	107.8
C-C	NS(=O)(=O)[C](O)c1cncc(OC(F)(F)F)n1 + [c]1ccccc1 (phenyl radical)	85.8
C-C	NS(=O)(=O)[C](O)c1ccccc1 + FC(F)(F)Oc1cnc[c]n1	85.3
C-O	NS(=O)(=O)C(O)(c1ccccc1)c1cncc([O])n1 + F[C](F)F	83.0
C-O	NS(=O)(=O)[C](c1ccccc1)c1cncc(OC(F)(F)F)n1 + [OH] (hydroxyl radical)	82.6
C-S	N[S](=O)=O + O[C](c1ccccc1)c1cncc(OC(F)(F)F)n1	48.7

CN1CCOC(F)C1:

bond	radicals formed	enthalpy of homolysis (kcal/mol)
C-F	CN1C[CH]OCC1 + [F] (fluorine atom)	117.7
C-H	CN1CCO[C](F)C1 + [H] (hydrogen atom)	101.2
C-H	CN1C[CH]OC(F)C1 + [H] (hydrogen atom)	98.9
C-H	[CH2]N1CCOC(F)C1 + [H] (hydrogen atom)	93.2
C-H	CN1[CH]C(F)OCC1 + [H] (hydrogen atom)	91.1
C-N	[CH3] (methyl radical) + FC1C[N]CCO1	80.6

CCc1nnc(S)[nH]1:

bond	radicals formed	enthalpy of homolysis (kcal/mol)
C-C	[CH2]C (ethyl radical) + Sc1nn[c][nH]1	111.1
C-H	[CH2]Cc1nnc(S)[nH]1 + [H] (hydrogen atom)	101.4
C-S	CCc1nn[c][nH]1 + [SH] (sulfanyl radical)	92.7
N-H	CCC1=NN=C(S)[N]1 + [H] (hydrogen atom)	90.5
C-H	C[CH]c1nnc(S)[nH]1 + [H] (hydrogen atom)	88.0
C-C	[CH3] (methyl radical) + [CH2]c1nnc(S)[nH]1	79.0
S-H	CCc1nnc([S])[nH]1 + [H] (hydrogen atom)	78.3